# Bond lengths and angles, calculated (gas phase, atoms numbered as in the SMILES, hydrogens last)

## C1CS[C@H]2CNCO[C@H]2C1

| bond | length (Å) |
| --- | --- |
| C1-C2 | 1.519 |
| C2-S3 | 1.807 |
| S3-C4 | 1.812 |
| C4-C5 | 1.532 |
| C5-N6 | 1.457 |
| N6-C7 | 1.434 |
| C7-O8 | 1.423 |
| O8-C9 | 1.415 |
| C9-C10 | 1.517 |
| C10-C1 | 1.523 |
| C9-C4 | 1.533 |

| angle | value (degrees) |
| --- | --- |
| C2-C1-C10 | 111.7 |
| C1-C2-S3 | 112.4 |
| C2-S3-C4 | 99.5 |
| S3-C4-C5 | 107.7 |
| S3-C4-C9 | 113.6 |
| C5-C4-C9 | 108.7 |
| C4-C5-N6 | 112.6 |
| C5-N6-C7 | 110.7 |
| N6-C7-O8 | 114.4 |
| C7-O8-C9 | 111.3 |
| O8-C9-C10 | 107.8 |
| O8-C9-C4 | 111.5 |
| C10-C9-C4 | 113.9 |
| C9-C10-C1 | 113.3 |

## C1CS[C@H]2CNCO[C@@H]2C1

| bond | length (Å) |
| --- | --- |
| C1-C2 | 1.522 |
| C2-S3 | 1.808 |
| S3-C4 | 1.806 |
| C4-C5 | 1.527 |
| C5-N6 | 1.459 |
| N6-C7 | 1.436 |
| C7-O8 | 1.422 |
| O8-C9 | 1.421 |
| C9-C10 | 1.514 |
| C10-C1 | 1.525 |
| C9-C4 | 1.526 |

| angle | value (degrees) |
| --- | --- |
| C2-C1-C10 | 112.4 |
| C1-C2-S3 | 112.4 |
| C2-S3-C4 | 97.4 |
| S3-C4-C5 | 109.8 |
| S3-C4-C9 | 110.9 |
| C5-C4-C9 | 109.5 |
| C4-C5-N6 | 111.6 |
| C5-N6-C7 | 110.9 |
| N6-C7-O8 | 114.3 |
| C7-O8-C9 | 110.8 |
| O8-C9-C10 | 107.6 |
| O8-C9-C4 | 109.6 |
| C10-C9-C4 | 112.7 |
| C9-C10-C1 | 112.7 |

## CC(C)(C)/C=C/Cc1ccccc1

| bond | length (Å) |
| --- | --- |
| C1-C2 | 1.532 |
| C2-C3 | 1.524 |
| C2-C4 | 1.531 |
| C2-C5 | 1.507 |
| C5=C6 | 1.333 |
| C6-C7 | 1.501 |
| C7-C8 | 1.511 |
| C8:C9 | 1.396 |
| C9:C10 | 1.389 |
| C10:C11 | 1.393 |
| C11:C12 | 1.389 |
| C12:C13 | 1.393 |
| C13:C8 | 1.392 |

| angle | value (degrees) |
| --- | --- |
| C1-C2-C3 | 109.3 |
| C1-C2-C4 | 108.9 |
| C1-C2-C5 | 108.1 |
| C3-C2-C4 | 109.4 |
| C3-C2-C5 | 112.4 |
| C4-C2-C5 | 108.7 |
| C2-C5-C6 | 127.2 |
| C5-C6-C7 | 124.0 |
| C6-C7-C8 | 111.7 |
| C7-C8-C9 | 120.1 |
| C7-C8-C13 | 121.3 |
| C9-C8-C13 | 118.6 |
| C8-C9-C10 | 120.8 |
| C9-C10-C11 | 120.1 |